**Calculated bond dissociation enthalpy by substituent (gas phase, 298.15 K, ±2 kJ/mol)**

| substituent | molecule | product | bond dissociation enthalpy (kJ/mol) |
| --- | --- | --- | --- |
| tert-butyl | CC(C)(C)CS(=O)(=O)NCCO | CC(C)(C)CS(=O)(=O)[N]CCO + [H] | 416.2 |
| methyl | CCS(=O)(=O)NCCO | CCS(=O)(=O)[N]CCO + [H] | 416.7 |
| ethyl | CCCS(=O)(=O)NCCO | CCCS(=O)(=O)[N]CCO + [H] | 416.9 |
| isopropyl | CC(C)CS(=O)(=O)NCCO | CC(C)CS(=O)(=O)[N]CCO + [H] | 417.0 |
| H | CS(=O)(=O)NCCO | CS(=O)(=O)[N]CCO + [H] | 417.6 |
| amino | NCS(=O)(=O)NCCO | NCS(=O)(=O)[N]CCO + [H] | 418.3 |
| cyclopropyl | O=S(=O)(CC1CC1)NCCO | O=S(=O)(CC1CC1)[N]CCO + [H] | 419.9 |
| vinyl | C=CCS(=O)(=O)NCCO | C=CCS(=O)(=O)[N]CCO + [H] | 421.9 |
| hydroxymethyl | O=S(=O)(CCO)NCCO | O=S(=O)(CCO)[N]CCO + [H] | 422.5 |
| methylthio | CSCS(=O)(=O)NCCO | CSCS(=O)(=O)[N]CCO + [H] | 423.0 |
| phenyl | O=S(=O)(Cc1ccccc1)NCCO | O=S(=O)(Cc1ccccc1)[N]CCO + [H] | 423.5 |
| ethynyl | C#CCS(=O)(=O)NCCO | C#CCS(=O)(=O)[N]CCO + [H] | 424.5 |
| acetoxy | CC(=O)OCS(=O)(=O)NCCO | CC(=O)OCS(=O)(=O)[N]CCO + [H] | 425.5 |
| hydroxy | O=S(=O)(CO)NCCO | O=S(=O)(CO)[N]CCO + [H] | 425.5 |
| trifluoromethyl | O=S(=O)(CC(F)(F)F)NCCO | O=S(=O)(CC(F)(F)F)[N]CCO + [H] | 425.7 |
| benzyl | O=S(=O)(CCc1ccccc1)NCCO | O=S(=O)(CCc1ccccc1)[N]CCO + [H] | 426.8 |
| chloro | O=S(=O)(CCl)NCCO | O=S(=O)(CCl)[N]CCO + [H] | 427.2 |
| fluoro | O=S(=O)(CF)NCCO | O=S(=O)(CF)[N]CCO + [H] | 427.6 |
| acetamido | CC(=O)NCS(=O)(=O)NCCO | CC(=O)NCS(=O)(=O)[N]CCO + [H] | 428.1 |
| dimethylamino | CN(C)CS(=O)(=O)NCCO | CN(C)CS(=O)(=O)[N]CCO + [H] | 428.5 |
| methylsulfonyl | CS(=O)(=O)CS(=O)(=O)NCCO | CS(=O)(=O)CS(=O)(=O)[N]CCO + [H] | 428.8 |
| bromo | O=S(=O)(CBr)NCCO | O=S(=O)(CBr)[N]CCO + [H] | 429.7 |
| aminomethyl | NCCS(=O)(=O)NCCO | NCCS(=O)(=O)[N]CCO + [H] | 431.7 |
| mercapto | O=S(=O)(CS)NCCO | O=S(=O)(CS)[N]CCO + [H] | 432.3 |
| cyano | N#CCS(=O)(=O)NCCO | N#CCS(=O)(=O)[N]CCO + [H] | 433.1 |
| methoxycarbonyl | COC(=O)CS(=O)(=O)NCCO | COC(=O)CS(=O)(=O)[N]CCO + [H] | 433.5 |
| formyl | O=CCS(=O)(=O)NCCO | O=CCS(=O)(=O)[N]CCO + [H] | 433.7 |
| carboxy | O=C(O)CS(=O)(=O)NCCO | O=C(O)CS(=O)(=O)[N]CCO + [H] | 433.9 |
| methoxy | COCS(=O)(=O)NCCO | COCS(=O)(=O)[N]CCO + [H] | 435.6 |
| carbamoyl | NC(=O)CS(=O)(=O)NCCO | NC(=O)CS(=O)(=O)[N]CCO + [H] | 439.9 |
| acetyl | CC(=O)CS(=O)(=O)NCCO | CC(=O)CS(=O)(=O)[N]CCO + [H] | 441.9 |
| nitro | O=[N+]([O-])CS(=O)(=O)NCCO | O=[N+]([O-])CS(=O)(=O)[N]CCO + [H] | 443.7 |

| substituent | molecule | product | bond dissociation enthalpy (kJ/mol) |
| --- | --- | --- | --- |
| formyl | O=CCSSCCF | O=C[CH]SSCCF + [H] | 356.8 |
| acetyl | CC(=O)CSSCCF | CC(=O)[CH]SSCCF + [H] | 365.4 |
| methylsulfonyl | CS(=O)(=O)CSSCCF | CS(=O)(=O)[CH]SSCCF + [H] | 390.4 |
| chloro | FCCSSCCl | FCCSS[CH]Cl + [H] | 392.3 |
| tert-butyl | CC(C)(C)CSSCCF | CC(C)(C)[CH]SSCCF + [H] | 394.9 |
| H | CSSCCF | [CH2]SSCCF + [H] | 399.8 |